# Calculated bond strengths (isolated molecules, 298.15 K, some bonds left out, ±2 kJ/mol)

## Cc1ccc(C#N)nc1

| bond | radicals formed | bond dissociation enthalpy (kJ/mol) |
| --- | --- | --- |
| C-H | [CH2]c1ccc(C#N)nc1 + hydrogen atom, [H] | 374 |
| C-C | methyl radical, [CH3] + N#Cc1cc[c]cn1 | 440 |
| C-H | Cc1[c]nc(C#N)cc1 + hydrogen atom, [H] | 450 |
| C-H | Cc1[c]cc(C#N)nc1 + hydrogen atom, [H] | 471 |
| C-H | Cc1c[c]c(C#N)nc1 + hydrogen atom, [H] | 478 |
| C-C | Cc1cc[c]nc1 + [C]#N | 530 |

## CC(C)(C)C1OCSCC1C(=O)NC1(C(=O)O)CCCC1

| bond | radicals formed | bond dissociation enthalpy (kJ/mol) |
| --- | --- | --- |
| C-C | methyl radical, [CH3] + C[C](C)C1OCSCC1C(=O)NC1(C(=O)O)CCCC1 | 358 |
| C-C | CC(C)(C)C1OCSCC1C(=O)N[C]1CCCC1 + O=[C]O | 361 |
| C-C | CC(C)(C)C1[CH]CSCO1 + O=[C]NC1(C(=O)O)CCCC1 | 365 |
| C-N | CC(C)(C)C1OCSCC1C([NH])=O + O=C(O)[C]1CCCC1 | 375 |
| C-H | CC(C)(C)C1OCS[CH]C1C(=O)NC1(C(=O)O)CCCC1 + hydrogen atom, [H] | 388 |
| C-H | CC(C)(C)C1O[CH]SCC1C(=O)NC1(C(=O)O)CCCC1 + hydrogen atom, [H] | 390 |
| C-H | CC(C)(C)[C]1OCSCC1C(=O)NC1(C(=O)O)CCCC1 + hydrogen atom, [H] | 394 |
| C-H | CC(C)(C)C1OCSCC1C(=O)NC1(C(=O)O)C[CH]CC1 + hydrogen atom, [H] | 405 |
| C-H | CC(C)(C)C1OCSC[C]1C(=O)NC1(C(=O)O)CCCC1 + hydrogen atom, [H] | 406 |
| C-H | CC(C)(C)C1OCSCC1C(=O)NC1(C(=O)O)[CH]CCC1 + hydrogen atom, [H] | 410 |
| C-N | CC(C)(C)C1OCSCC1[C]=O + [NH]C1(C(=O)O)CCCC1 | 421 |
| C-H | [CH2]C(C)(C)C1OCSCC1C(=O)NC1(C(=O)O)CCCC1 + hydrogen atom, [H] | 427 |
| C-O | CC(C)(C)C1OCSCC1C(=O)NC1([C]=O)CCCC1 + hydroxyl radical, [OH] | 464 |
| O-H | CC(C)(C)C1OCSCC1C(=O)NC1(C([O])=O)CCCC1 + hydrogen atom, [H] | 465 |
| N-H | CC(C)(C)C1OCSCC1C(=O)[N]C1(C(=O)O)CCCC1 + hydrogen atom, [H] | 468 |

## Sc1ccc[nH]1

| bond | radicals formed | bond dissociation enthalpy (kJ/mol) |
| --- | --- | --- |
| S-H | [S]c1ccc[nH]1 + hydrogen atom, [H] | 298 |
| N-H | SC1=CC=C[N]1 + hydrogen atom, [H] | 366 |
| C-S | sulfanyl radical, [SH] + [c]1ccc[nH]1 | 400 |
| C-H | Sc1c[c]c[nH]1 + hydrogen atom, [H] | 499 |
| C-H | Sc1cc[c][nH]1 + hydrogen atom, [H] | 500 |
| C-H | Sc1[c]cc[nH]1 + hydrogen atom, [H] | 502 |

## N#Cc1ccc(Cc2ccccc2)cc1

| bond | radicals formed | bond dissociation enthalpy (kJ/mol) |
| --- | --- | --- |
| C-H | N#Cc1ccc([CH]c2ccccc2)cc1 + hydrogen atom, [H] | 346 |
| C-C | [CH2]c1ccc(C#N)cc1 + phenyl radical, [c]1ccccc1 | 377 |
| C-C | N#Cc1cc[c]cc1 + benzyl radical, [CH2]c1ccccc1 | 383 |
| C-H | N#Cc1ccc(Cc2[c]cccc2)cc1 + hydrogen atom, [H] | 471 |
| C-H | N#Cc1ccc(Cc2c[c]ccc2)cc1 + hydrogen atom, [H] | 472 |
| C-H | N#Cc1ccc(Cc2cc[c]cc2)cc1 + hydrogen atom, [H] | 473 |
| C-H | N#Cc1c[c]c(Cc2ccccc2)cc1 + hydrogen atom, [H] | 476 |
| C-H | N#Cc1[c]cc(Cc2ccccc2)cc1 + hydrogen atom, [H] | 478 |
| C-C | [C]#N + [c]1ccc(Cc2ccccc2)cc1 | 562 |

## N#CC(O)CC=O

| bond | radicals formed | bond dissociation enthalpy (kJ/mol) |
| --- | --- | --- |
| C-C | N#C[CH]O + [CH2]C=O | 300 |
| C-C | [CH2]C(O)C#N + formyl radical, [CH]=O | 357 |
| C-O | N#C[CH]CC=O + hydroxyl radical, [OH] | 358 |
| C-H | N#C[C](O)CC=O + hydrogen atom, [H] | 360 |
| C-H | N#CC(O)C[C]=O + hydrogen atom, [H] | 380 |
| C-H | N#CC(O)[CH]C=O + hydrogen atom, [H] | 396 |
| O-H | N#CC([O])CC=O + hydrogen atom, [H] | 459 |
| C-C | [C]#N + O=CC[CH]O | 467 |

## N=C(O)CN

| bond | radicals formed | bond dissociation enthalpy (kJ/mol) |
| --- | --- | --- |
| C-N | [CH2]C(=N)O + amino radical, [NH2] | 336 |
| C-H | N=C(O)[CH]N + hydrogen atom, [H] | 352 |
| C-C | N=[C]O + [CH2]N | 373 |
| N-H | [N]=C(O)CN + hydrogen atom, [H] | 418 |
| N-H | [NH]CC(=N)O + hydrogen atom, [H] | 419 |
| O-H | N=C([O])CN + hydrogen atom, [H] | 424 |
| C-O | N=[C]CN + hydroxyl radical, [OH] | 452 |

## COC1CCC(=O)C(CN)C1

| bond | radicals formed | bond dissociation enthalpy (kJ/mol) |
| --- | --- | --- |
| C-C | COC1C[CH]C(=O)CC1 + [CH2]N | 317 |
| C-O | methyl radical, [CH3] + NCC1CC([O])CCC1=O | 352 |
| C-O | methoxy radical, C[O] + NCC1C[CH]CCC1=O | 364 |
| C-N | [CH2]C1CC(OC)CCC1=O + amino radical, [NH2] | 365 |
| C-H | COC1CCC(=O)[C](CN)C1 + hydrogen atom, [H] | 378 |
| C-H | COC1C[CH]C(=O)C(CN)C1 + hydrogen atom, [H] | 387 |
| C-H | COC1CCC(=O)C([CH]N)C1 + hydrogen atom, [H] | 388 |
| C-H | [CH2]OC1CCC(=O)C(CN)C1 + hydrogen atom, [H] | 399 |
| C-H | CO[C]1CCC(=O)C(CN)C1 + hydrogen atom, [H] | 403 |
| C-H | COC1[CH]C(CN)C(=O)CC1 + hydrogen atom, [H] | 413 |
| C-H | COC1[CH]CC(=O)C(CN)C1 + hydrogen atom, [H] | 414 |
| N-H | COC1CCC(=O)C(C[NH])C1 + hydrogen atom, [H] | 424 |

## COC(=O)N=CC=CC#N

| bond | radicals formed | bond dissociation enthalpy (kJ/mol) |
| --- | --- | --- |
| C-O | methoxy radical, C[O] + N#CC=CC=N[C]=O | 301 |
| C-N | CO[C]=O + [N]=CC=CC#N | 348 |
| C-O | methyl radical, [CH3] + N#CC=CC=NC([O])=O | 369 |
| C-H | [CH2]OC(=O)N=CC=CC#N + hydrogen atom, [H] | 416 |
| C-H | COC(=O)N=[C]C=CC#N + hydrogen atom, [H] | 421 |
| C-H | COC(=O)N=CC=[C]C#N + hydrogen atom, [H] | 450 |
| C-C | [CH]=NC(=O)OC + [CH]=CC#N | 453 |
| C-H | COC(=O)N=C[C]=CC#N + hydrogen atom, [H] | 454 |
| C-C | [CH]=CC=NC(=O)OC + [C]#N | 549 |